Computed conformers (gas phase, atoms numbered as in the SMILES, hydrogens last, ±0.4 kJ/mol)

**O=C(NC1CCCCCCC1)c1cnc2c(n1)S[C@@H](Br)S2**

conformer	shape	energy above the lowest (kJ/mol)
1	O1-C2-N3-C4 -2°; C2-N3-C4-C5 -82°; O1-C2-C12-C13 -2°	0.0
2	O1-C2-N3-C4 -1°; C2-N3-C4-C5 158°; O1-C2-C12-C13 -1°	7.0
3	O1-C2-N3-C4 -2°; C2-N3-C4-C5 156°; O1-C2-C12-C13 -3°	8.3
4	O1-C2-N3-C4 4°; C2-N3-C4-C5 82°; O1-C2-C12-C13 1°	8.4
5	O1-C2-N3-C4 -1°; C2-N3-C4-C5 81°; O1-C2-C12-C13 -1°; hydrogen bond N3-H···N17 2.17 Å	9.0

**CC(=O)OC/C=C\CS**

conformer	shape	energy above the lowest (kJ/mol)
1	C1-C2-O4-C5 176°; C2-O4-C5-C6 -81°; O4-C5-C6-C7 118°; C6-C7-C8-S9 -118°; C7-C8-S9-H19 69°	0.0
2	C1-C2-O4-C5 -180°; C2-O4-C5-C6 -178°; O4-C5-C6-C7 -124°; C6-C7-C8-S9 116°; C7-C8-S9-H19 -56°	9.3
3	C1-C2-O4-C5 179°; C2-O4-C5-C6 -80°; O4-C5-C6-C7 -15°; C6-C7-C8-S9 109°; C7-C8-S9-H19 -49°	9.6
4	C1-C2-O4-C5 180°; C2-O4-C5-C6 177°; O4-C5-C6-C7 120°; C6-C7-C8-S9 112°; C7-C8-S9-H19 -59°	10.0

**CS[C@@H](NC(=O)c1ccccc1)c1ccccc1**

conformer	shape	energy above the lowest (kJ/mol)
1	C1-S2-C3-N4 59°; S2-C3-N4-C5 -103°; C3-N4-C5-O6 -3°; N4-C5-C7-C8 -157°; S2-C3-C13-C14 123°	0.0
2	C1-S2-C3-N4 -80°; S2-C3-N4-C5 -154°; C3-N4-C5-O6 -8°; N4-C5-C7-C8 22°; S2-C3-C13-C14 71°	5.9
3	C1-S2-C3-N4 180°; S2-C3-N4-C5 -98°; C3-N4-C5-O6 -4°; N4-C5-C7-C8 21°; S2-C3-C13-C14 -54°	6.8
4	C1-S2-C3-N4 -82°; S2-C3-N4-C5 -156°; C3-N4-C5-O6 -9°; N4-C5-C7-C8 161°; S2-C3-C13-C14 -108°	7.7
5	C1-S2-C3-N4 -174°; S2-C3-N4-C5 -140°; C3-N4-C5-O6 3°; N4-C5-C7-C8 21°; S2-C3-C13-C14 128°	8.7